# Geometry (computed, gas phase, Å, at the energy minimum)

30
C9H17BO2S
H 1.983 2.458 -0.016
C 0.314 1.488 -1.009
C 0.914 1.303 1.442
H 0.486 -3.646 1.517
H -1.839 -3.411 0.662
H 2.162 0.716 -0.205
H 0.265 1.844 -4.350
C -0.494 0.187 -0.885
H 1.735 1.286 2.161
C -1.902 -1.265 0.666
C 1.442 1.508 0.025
O -0.136 1.709 -3.489
C 0.084 0.029 1.574
C -1.138 -2.581 0.549
C -1.035 -0.012 0.529
S 1.196 -1.408 1.463
H -1.325 0.197 -1.592
C -0.054 -2.704 1.608
H -0.686 -2.675 -0.440
B 0.797 1.707 -2.496
H -2.399 -1.241 1.641
H 0.147 -0.657 -1.152
H 2.702 1.865 -2.112
H -1.678 0.850 0.749
H 0.270 2.147 1.705
O 2.103 1.892 -2.859
H -0.372 2.315 -0.777
H -0.362 -0.005 2.572
H -2.691 -1.232 -0.089
H -0.490 -2.663 2.609

Structure: OB(O)[C@@H]1CC[C@@H]2SCCC[C@@H]2C1

30
C9H17BO2S
H 2.874 -0.432 -1.378
H -2.272 -1.475 0.449
O -1.119 2.341 3.423
H 0.987 -2.284 -2.906
C 0.262 0.103 -0.560
C -1.224 -1.503 0.753
C 0.937 0.341 -1.904
H 0.199 0.220 -2.704
H 1.288 1.375 -1.951
S 0.964 -2.566 -0.534
H 2.564 -2.722 -2.253
H -0.498 2.115 -0.470
C -0.981 -0.415 1.790
B -0.652 2.069 2.163
H 2.567 -0.389 -3.110
H -1.902 1.839 3.650
C -1.304 0.990 1.217
H 0.061 -0.464 2.115
C 2.112 -0.605 -2.141
H -2.393 1.105 1.253
O 0.459 2.744 1.756
H 1.030 0.190 0.215
H 0.784 3.334 2.440
H -1.685 0.907 -0.930
H -0.941 -1.452 -1.391
C -0.846 1.104 -0.256
C -0.335 -1.304 -0.491
C 1.703 -2.071 -2.109
H -1.050 -2.489 1.186
H -1.587 -0.604 2.677

Structure: OB(O)[C@@H]1CC[C@@H]2SCCC[C@H]2C1

30
C9H17BO2S
O 3.818 1.364 -0.029
C -1.061 -1.607 1.002
H -2.862 -2.157 -0.045
H 4.768 1.232 0.011
H 1.372 0.066 -1.938
C 1.021 1.811 -0.743
O 4.010 -0.542 -1.358
H 1.299 -0.247 1.091
C 1.640 0.424 -0.934
H -0.791 1.453 -1.853
H -2.893 -2.508 1.680
H -0.579 -2.577 0.856
C -1.090 0.780 0.157
H -0.781 -1.268 2.006
H 1.426 -1.564 -0.062
C 1.021 -0.557 0.077
H -0.865 1.128 1.172
C -0.499 1.765 -0.846
H -0.775 -0.962 -1.024
H -3.065 -0.079 2.183
C -0.503 -0.619 -0.018
H -0.926 2.755 -0.680
H -4.383 -0.592 1.131
B 3.209 0.414 -0.790
C -2.575 -1.774 0.936
C -3.303 -0.464 1.189
H 3.523 -1.171 -1.889
H 1.314 2.195 0.237
H 1.420 2.509 -1.480
S -2.891 0.793 -0.041

Structure: OB(O)[C@@H]1CC[C@H]2SCCC[C@@H]2C1